# Bonds broken and formed, computed (isolated molecules, 298.15 K, bond dissociation enthalpies in kcal/mol, ±0.5 kcal/mol)

O=Cc1cnc(Br)nc1 + CCl -> CC(=O)c1cnc(Br)nc1 + Cl
Broken: C-H in O=Cc1cnc(Br)nc1 91.2, C-Cl in CCl 83.6
Formed: C-C in CC(=O)c1cnc(Br)nc1 86.3, H-Cl in Cl 103.0
ΔH = 174.8 - 189.3 = -14.5 kcal/mol